**Conformers (calculated, gas phase, atoms numbered as in the SMILES, hydrogens last, ±0.004 eV)**

CN[C@H]1N[C@]2(SC)C[C@H](S(C)(=O)=O)[C@H](C)[C@]2(C#N)O1

{"conformer": "1", "shape": "C1-N2-C3-N4 174°; N4-C5-S6-C7 -69°; C8-C9-S10-C11 -62°", "delta_e_ev": 0.000}
{"conformer": "2", "shape": "C1-N2-C3-N4 173°; N4-C5-S6-C7 -70°; C8-C9-S10-C11 61°", "delta_e_ev": 0.005}
{"conformer": "3", "shape": "C1-N2-C3-N4 172°; N4-C5-S6-C7 44°; C8-C9-S10-C11 62°", "delta_e_ev": 0.031}
{"conformer": "4", "shape": "C1-N2-C3-N4 173°; N4-C5-S6-C7 -75°; C8-C9-S10-C11 171°", "delta_e_ev": 0.038}
{"conformer": "5", "shape": "C1-N2-C3-N4 66°; N4-C5-S6-C7 179°; C8-C9-S10-C11 78°; hydrogen bond N4-H···O13 2.08 Å", "delta_e_ev": 0.086}

CN[C@H]1N[C@]2(SC)C[C@H](S(C)(=O)=O)[C@H](C)[C@@]2(C#N)O1

{"conformer": "1", "shape": "C1-N2-C3-N4 171°; N4-C5-S6-C7 -71°; C8-C9-S10-C11 166°", "delta_e_ev": 0.000}
{"conformer": "2", "shape": "C1-N2-C3-N4 165°; N4-C5-S6-C7 49°; C8-C9-S10-C11 -63°", "delta_e_ev": 0.006}
{"conformer": "3", "shape": "C1-N2-C3-N4 178°; N4-C5-S6-C7 -65°; C8-C9-S10-C11 166°", "delta_e_ev": 0.007}
{"conformer": "4", "shape": "C1-N2-C3-N4 73°; N4-C5-S6-C7 -72°; C8-C9-S10-C11 -64°", "delta_e_ev": 0.046}
{"conformer": "5", "shape": "C1-N2-C3-N4 68°; N4-C5-S6-C7 -64°; C8-C9-S10-C11 166°", "delta_e_ev": 0.052}

CN[C@H]1N[C@]2(SC)C[C@H](S(C)(=O)=O)[C@@H](C)[C@]2(C#N)O1

{"conformer": "1", "shape": "C1-N2-C3-N4 173°; N4-C5-S6-C7 -68°; C8-C9-S10-C11 67°", "delta_e_ev": 0.000}
{"conformer": "2", "shape": "C1-N2-C3-N4 175°; N4-C5-S6-C7 -170°; C8-C9-S10-C11 160°", "delta_e_ev": 0.100}
{"conformer": "3", "shape": "C1-N2-C3-N4 85°; N4-C5-S6-C7 -68°; C8-C9-S10-C11 67°", "delta_e_ev": 0.127}
{"conformer": "4", "shape": "C1-N2-C3-N4 84°; N4-C5-S6-C7 -70°; C8-C9-S10-C11 179°", "delta_e_ev": 0.136}

CN[C@H]1N[C@@]2(SC)C[C@H](S(C)(=O)=O)[C@H](C)[C@]2(C#N)O1

{"conformer": "1", "shape": "C1-N2-C3-N4 -179°; N4-C5-S6-C7 88°; C8-C9-S10-C11 70°", "delta_e_ev": 0.000}
{"conformer": "2", "shape": "C1-N2-C3-N4 -179°; N4-C5-S6-C7 93°; C8-C9-S10-C11 174°", "delta_e_ev": 0.025}
{"conformer": "3", "shape": "C1-N2-C3-N4 -178°; N4-C5-S6-C7 -55°; C8-C9-S10-C11 -61°", "delta_e_ev": 0.028}
{"conformer": "4", "shape": "C1-N2-C3-N4 171°; N4-C5-S6-C7 68°; C8-C9-S10-C11 167°", "delta_e_ev": 0.049}
{"conformer": "5", "shape": "C1-N2-C3-N4 -70°; N4-C5-S6-C7 62°; C8-C9-S10-C11 -62°", "delta_e_ev": 0.083}

O=Cc1cccc(C(=O)OCC2CC2)c1

{"conformer": "1", "shape": "O1-C2-C3-C4 0°; C6-C7-C8-O9 178°; C7-C8-O10-C11 178°; C8-O10-C11-C12 -95°; O10-C11-C12-C13 84°", "delta_e_ev": 0.000}
{"conformer": "2", "shape": "O1-C2-C3-C4 0°; C6-C7-C8-O9 -1°; C7-C8-O10-C11 179°; C8-O10-C11-C12 -94°; O10-C11-C12-C13 84°", "delta_e_ev": 0.001}
{"conformer": "3", "shape": "O1-C2-C3-C4 0°; C6-C7-C8-O9 178°; C7-C8-O10-C11 180°; C8-O10-C11-C12 -79°; O10-C11-C12-C13 -146°", "delta_e_ev": 0.001}
{"conformer": "4", "shape": "O1-C2-C3-C4 1°; C6-C7-C8-O9 -178°; C7-C8-O10-C11 -179°; C8-O10-C11-C12 178°; O10-C11-C12-C13 -81°", "delta_e_ev": 0.006}
{"conformer": "5", "shape": "O1-C2-C3-C4 -180°; C6-C7-C8-O9 -1°; C7-C8-O10-C11 -180°; C8-O10-C11-C12 179°; O10-C11-C12-C13 151°", "delta_e_ev": 0.017}

CP(C)[C@H]1CCC[C@H](C[C@H]2CCC[C@H]2B(O)O)C1

{"conformer": "1", "shape": "C1-P2-C4-C5 171°; C7-C8-C9-C10 63°; C8-C9-C10-C11 58°; C13-C14-B15-O16 29°; C14-B15-O16-H43 179°; P2 on C4 axial; C9 on C8 equatorial", "delta_e_ev": 0.000}
{"conformer": "2", "shape": "C1-P2-C4-C5 -48°; C7-C8-C9-C10 52°; C8-C9-C10-C11 57°; C13-C14-B15-O16 -173°; C14-B15-O16-H43 2°; P2 on C4 equatorial; C9 on C8 axial", "delta_e_ev": 0.054}
{"conformer": "3", "shape": "C1-P2-C4-C5 69°; C7-C8-C9-C10 74°; C8-C9-C10-C11 80°; C13-C14-B15-O16 170°; C14-B15-O16-H43 -1°; P2 on C4 equatorial; C9 on C8 axial", "delta_e_ev": 0.082}
{"conformer": "4", "shape": "C1-P2-C4-C5 67°; C7-C8-C9-C10 62°; C8-C9-C10-C11 62°; C13-C14-B15-O16 -166°; C14-B15-O16-H43 2°; P2 on C4 equatorial; C9 on C8 axial", "delta_e_ev": 0.084}
{"conformer": "5", "shape": "C1-P2-C4-C5 -180°; C7-C8-C9-C10 60°; C8-C9-C10-C11 59°; C13-C14-B15-O16 -151°; C14-B15-O16-H43 0°; P2 on C4 equatorial; C9 on C8 axial", "delta_e_ev": 0.160}